Isomers (calculated, gas phase, 298.15 K)

C5H7ClFNO (±0.19 kcal/mol)

isomer: relative enthalpy (kcal/mol)
O=C(CCF)/N=C\CCl: 0.6
O=C(CCF)/N=C/CCl: 0.0

C5H9F3NOP (±0.2 kcal/mol)

CP(C)[C@H]1C[N@]1OC(F)(F)F: 0.0
CP(C)[C@H]1C[N@@]1OC(F)(F)F: 1.6

C7H14N4OS (±0.2 kcal/mol)

C[C@H](NO)N[C@@]1(C)SCCN1C#N: 0.0
C[C@H](NO)N[C@]1(C)SCCN1C#N: 1.1

C10H10N2O3S (±0.3 kcal/mol)

C[S@](=O)N[C@@H](C(=O)O)c1ccc(C#N)cc1: 0.0
C[S@](=O)N[C@H](C(=O)O)c1ccc(C#N)cc1: 1.5

C7H11NO2 (±0.5 kcal/mol)

C=CO[C@H](C)/C=C/C(N)=O: 8.0
CO[C@H](O)c1c[nH]c(C)c1: 0.0

C12H12F3NO2 (±0.3 kcal/mol)

C=C[C@H](O/C=C\c1ccc(N)cc1)OC(F)(F)F: 0.0
C=C[C@H](O/C=C/c1ccc(N)cc1)OC(F)(F)F: 0.8

C9H17NO2 (±0.2 kcal/mol)

CC(=O)OC/N=C/CC(C)(C)C: 0.0
CC(=O)OC/N=C\CC(C)(C)C: 3.3

C11H20N2O (±0.2 kcal/mol)

C1CC(O[C@]23CCN[C@H]2CCCN3)C1: 0.0
C1CC(O[C@]23CCN[C@@H]2CCCN3)C1: 2.1